## Enthalpies of homolysis, computed (gas phase, 298.15 K, machine-learned potential, ±2 kJ/mol)

### Nc1cnccc1CO

bond,radicals formed,enthalpy of homolysis (kJ/mol)
C-H,Nc1cnc[c]c1CO + [H] (hydrogen atom),471.5
C-H,Nc1cn[c]cc1CO + [H] (hydrogen atom),453.2
C-N,[NH2] (amino radical) + OCc1[c]cncc1,446.1
C-H,Nc1[c]nccc1CO + [H] (hydrogen atom),445.6
O-H,Nc1cnccc1C[O] + [H] (hydrogen atom),445.0
C-C,Nc1[c]ccnc1 + [CH2]O,425.4
N-H,[NH]c1cnccc1CO + [H] (hydrogen atom),378.9
C-O,[CH2]c1ccncc1N + [OH] (hydroxyl radical),348.7
C-H,Nc1cnccc1[CH]O + [H] (hydrogen atom),347.4

### N#CCC(CN)C(=O)O

bond,radicals formed,enthalpy of homolysis (kJ/mol)
C-C,[C]#N + [CH2]C(CN)C(=O)O,503.2
O-H,N#CCC(CN)C([O])=O + [H] (hydrogen atom),460.5
C-O,N#CCC([C]=O)CN + [OH] (hydroxyl radical),457.9
N-H,N#CCC(C[NH])C(=O)O + [H] (hydrogen atom),424.2
C-H,N#CC[C](CN)C(=O)O + [H] (hydrogen atom),390.4
C-H,N#CCC([CH]N)C(=O)O + [H] (hydrogen atom),389.6
C-C,N#CC[CH]CN + O=[C]O,387.6
C-H,N#C[CH]C(CN)C(=O)O + [H] (hydrogen atom),387.5
C-N,[CH2]C(CC#N)C(=O)O + [NH2] (amino radical),366.4
C-C,N#CC[CH]C(=O)O + [CH2]N,330.4
C-C,[CH2]C#N + NC[CH]C(=O)O,322.2